Geometry (computed, isolated molecules, Å, at the energy minimum)

C=CC[C@@H]1CC[C@H]1c1cccs1, C11H14S:

Rotational constants (GHz): 1.387, 0.461, 0.410

26
C=CC[C@@H]1CC[C@H]1c1cccs1 C11H14S
C 0.8203 0.8687 1.4326
H 1.4706 -0.0187 3.3445
H -0.0484 1.1955 4.7955
C 0.5620 -0.4545 -0.8312
H 0.2399 1.5397 -2.8796
H 1.1300 -2.4041 1.5288
H 2.3910 -1.3420 0.8662
H -2.1156 1.7768 -4.0418
C 0.9684 -1.9415 -0.6855
H -0.7462 2.0913 3.3371
C -2.7998 0.1664 -2.7822
H 0.0911 -2.5856 -0.7436
C -1.8901 1.0596 -3.2678
H 1.8319 1.1414 1.1149
S -2.1165 -0.8304 -1.5676
C -0.5803 -0.0549 -1.6921
C -0.6196 0.9306 -2.6410
H 1.7356 -2.3199 -1.3569
C 0.4245 -0.4068 0.7134
H 0.1545 1.6816 1.1335
H -3.8284 0.0371 -3.0727
C 0.7841 0.7070 2.9201
C 1.3461 -1.6447 0.7813
H 1.4344 0.1351 -1.1248
C -0.0460 1.3645 3.7284
H -0.5936 -0.6922 0.9904

CO[C@@H]1CC[C@@H](OC(F)(F)F)[C@H]2CCCC[C@@H]21, C12H19F3O2:

Rotational constants (GHz): 0.659, 0.345, 0.256

36
CO[C@@H]1CC[C@@H](OC(F)(F)F)[C@H]2CCCC[C@@H]21 C12H19F3O2
F 0.6155 -4.0040 -0.4903
C -0.0892 1.2558 1.1827
O 0.8209 2.1775 0.5945
H -2.9513 0.0005 -1.6207
C -0.4280 -1.1029 -1.8759
C -0.7713 0.4998 0.0469
C -1.1665 -0.1472 -2.8055
C 0.6235 0.2868 2.1202
O 0.0434 -2.2466 0.7509
H -0.1248 -0.3666 2.5725
H -0.4479 0.5296 -3.2778
H -1.1373 -1.8262 -1.4661
C 0.2402 -0.3547 -0.7263
C -2.1914 0.6729 -2.0307
H 0.4012 3.7196 1.9100
H 0.9912 0.3257 -1.1432
H 1.8588 2.7810 2.2984
F -0.4993 -4.2491 1.3373
H 1.8591 3.8766 0.9068
H -1.6518 -0.7061 -3.6067
H -0.8480 1.8215 1.7401
H -1.4968 -0.1789 0.5107
H -0.8144 2.1593 -1.3070
H 1.7451 -1.8448 -0.3672
C 1.0010 -1.2881 0.2038
C 0.4324 -3.5177 0.7465
H -2.7066 1.3662 -2.6969
C -1.5219 1.4369 -0.8946
H 0.3227 -1.6734 -2.4280
C 1.6482 -0.5470 1.3594
H 2.4179 0.1065 0.9444
H 1.1072 0.8243 2.9360
H -2.2628 2.0045 -0.3257
C 1.2530 3.1822 1.4820
H 2.1381 -1.2592 2.0221
F 1.5900 -3.7148 1.3973